**Bond dissociation enthalpies, calculated (gas phase, 298.15 K, from a machine-learned potential, ±2 kJ/mol)**

O=[N+]([O-])c1ccc2cc(Br)oc2c1

| bond | radicals formed | bond dissociation enthalpy (kJ/mol) |
| --- | --- | --- |
| C-N | O=[N+][O-] + Brc1cc2cc[c]cc2o1 | 308.4 |
| C-Br | O=[N+]([O-])c1ccc2c[c]oc2c1 + [Br] | 359.7 |
| C-H | O=[N+]([O-])c1c[c]c2cc(Br)oc2c1 + [H] | 479.0 |
| C-H | O=[N+]([O-])c1[c]cc2cc(Br)oc2c1 + [H] | 485.2 |
| C-H | O=[N+]([O-])c1[c]c2oc(Br)cc2cc1 + [H] | 494.9 |
| C-H | O=[N+]([O-])c1ccc2[c]c(Br)oc2c1 + [H] | 509.4 |

O=[N+]([O-])c1ccc2cc(C3CC3)oc2c1

| bond | radicals formed | bond dissociation enthalpy (kJ/mol) |
| --- | --- | --- |
| C-N | O=[N+][O-] + [c]1ccc2cc(C3CC3)oc2c1 | 312.3 |
| C-H | O=[N+]([O-])c1ccc2cc([C]3CC3)oc2c1 + [H] | 399.0 |
| C-H | O=[N+]([O-])c1ccc2cc(C3[CH]C3)oc2c1 + [H] | 456.3 |
| C-H | O=[N+]([O-])c1c[c]c2cc(C3CC3)oc2c1 + [H] | 473.4 |
| C-H | O=[N+]([O-])c1[c]cc2cc(C3CC3)oc2c1 + [H] | 484.5 |
| C-H | O=[N+]([O-])c1[c]c2oc(C3CC3)cc2cc1 + [H] | 493.0 |
| C-H | O=[N+]([O-])c1ccc2[c]c(C3CC3)oc2c1 + [H] | 503.9 |
| C-C | O=[N+]([O-])c1ccc2c[c]oc2c1 + [CH]1CC1 | 513.7 |

O=[N+]([O-])c1ccc2cc(CO)oc2c1

| bond | radicals formed | bond dissociation enthalpy (kJ/mol) |
| --- | --- | --- |
| C-N | O=[N+][O-] + OCc1cc2cc[c]cc2o1 | 309.6 |
| C-O | [CH2]c1cc2ccc([N+](=O)[O-])cc2o1 + [OH] | 321.6 |
| C-H | O=[N+]([O-])c1ccc2cc([CH]O)oc2c1 + [H] | 331.1 |
| O-H | [O]Cc1cc2ccc([N+](=O)[O-])cc2o1 + [H] | 443.7 |
| C-C | O=[N+]([O-])c1ccc2c[c]oc2c1 + [CH2]O | 453.1 |
| C-H | O=[N+]([O-])c1c[c]c2cc(CO)oc2c1 + [H] | 478.1 |
| C-H | O=[N+]([O-])c1[c]cc2cc(CO)oc2c1 + [H] | 484.9 |
| C-H | O=[N+]([O-])c1[c]c2oc(CO)cc2cc1 + [H] | 493.3 |
| C-H | O=[N+]([O-])c1ccc2[c]c(CO)oc2c1 + [H] | 505.3 |